## Bonds broken and formed, computed (gas phase, 298.15 K, bond dissociation enthalpies in kJ/mol, ±2 kJ/mol)

CC(C)C1CCCC(S(C)(=O)=O)N1 + chlorine (ClCl) -> CC(C)Cl + CS(=O)(=O)C1CCCC(Cl)N1: ΔH -119.3 kJ/mol
  broken: C-C in CC(C)C1CCCC(S(C)(=O)=O)N1 341.6, Cl-Cl in chlorine (ClCl) 242.0
  formed: C-Cl in CC(C)Cl 356.8, C-Cl in CS(=O)(=O)C1CCCC(Cl)N1 346.1

CC(C)C1CCCCN1 + hydrogen peroxide (OO) -> 2-propanol (CC(C)O) + OC1CCCCN1: ΔH -245.7 kJ/mol
  broken: C-C in CC(C)C1CCCCN1 335.5, O-O in hydrogen peroxide (OO) 209.5
  formed: C-O in 2-propanol (CC(C)O) 398.9, C-O in OC1CCCCN1 391.8

CC1CCCC(Br)N1 + chlorine (ClCl) -> chloromethane (CCl) + ClC1CCCC(Br)N1: ΔH -83.3 kJ/mol
  broken: C-C in CC1CCCC(Br)N1 357.3, Cl-Cl in chlorine (ClCl) 242.0
  formed: C-Cl in chloromethane (CCl) 349.7, C-Cl in ClC1CCCC(Br)N1 332.9

CC1CCCC(C(=O)O)N1 + hydrogen fluoride (F) -> fluoromethane (CF) + O=C(O)C1CCCCN1: ΔH 74.2 kJ/mol
  broken: C-C in CC1CCCC(C(=O)O)N1 351.6, F-H in hydrogen fluoride (F) 570.3
  formed: C-F in fluoromethane (CF) 461.5, C-H in O=C(O)C1CCCCN1 386.2